Reaction thermochemistry (calculated, isolated molecules, 298.15 K, ±0.6 kcal/mol)

reaction	reaction enthalpy (kcal/mol)	Gibbs energy of reaction (kcal/mol)
COS(=O)(=O)OCCN + ClCl ⇌ COS(=O)(=O)OCC(N)Cl + Cl	-34.0	-32.7
COS(=O)(=O)OCCN + O ⇌ COS(=O)(=O)O + NCCO	3.8	2.6
COS(=O)(=O)OCCN + C ⇌ CCN + COS(=O)(=O)OC	6.1	4.2
COS(=O)(=O)OCCN + ClCl ⇌ NCCOS(=O)(=O)OCCl + Cl	-26.8	-25.5
COS(=O)(=O)OCCN + O ⇌ CO + NCCOS(=O)(=O)O	-1.9	-1.5
COS(=O)(=O)OCCN + C ⇌ CCOS(=O)(=O)OC + CN	4.8	2.8